Vibrations, calculated (gas phase, harmonic)

CN(C)[C@@H]1CCCC[C@@H]1F, C8H16FN

Harmonic vibrations (cm^-1): 60, 117, 163, 202, 246, 257, 270, 297, 315, 363, 385, 443, 468, 495, 610, 675, 781, 837, 855, 884, 919, 929, 980, 1011, 1049, 1074, 1084, 1096, 1100, 1123, 1143, 1178, 1190, 1205, 1250, 1276, 1293, 1324, 1335, 1357, 1365, 1375, 1388, 1392, 1404, 1425, 1448, 1475, 1481, 1489, 1494, 1497, 1504, 1509, 1513, 1528, 2947, 2984, 3004, 3018, 3034, 3044, 3051, 3066, 3070, 3076, 3080, 3086, 3094, 3103, 3114, 3141
Zero-point energy: 148.4 kcal/mol
Entropy at 298.15 K (vibrations below 60 cm^-1 counted as 60): 408.7 J/(mol K)
Rotational constants (GHz): 2.176, 0.975, 0.890

C=C[C@@H](SC)S/C=C\C(C)=O, C8H12OS2

Harmonic vibrations (cm^-1): 31, 40, 71, 78, 83, 102, 153, 176, 192, 221, 267, 279, 302, 331, 347, 408, 507, 573, 621, 658, 717, 736, 742, 763, 830, 833, 944, 963, 971, 980, 990, 1013, 1019, 1046, 1152, 1185, 1204, 1248, 1289, 1317, 1358, 1382, 1404, 1458, 1472, 1473, 1486, 1491, 1612, 1683, 1723, 3038, 3048, 3062, 3109, 3141, 3146, 3152, 3152, 3160, 3169, 3185, 3243
Zero-point energy: 113.7 kcal/mol
Entropy at 298.15 K (vibrations below 60 cm^-1 counted as 60): 498.7 J/(mol K)
Rotational constants (GHz): 1.433, 0.406, 0.339